Conformers of O=CC[P@@H]Oc1ccccc1, computed (gas phase, atoms numbered as in the SMILES, hydrogens last, ±0.4 kJ/mol)

| conformer | shape | energy above the lowest (kJ/mol) |
| --- | --- | --- |
| 1 | O1-C2-C3-P4 102°; C2-C3-P4-O5 -48°; C3-P4-O5-C6 -88°; P4-O5-C6-C7 110° | 0.00 |
| 2 | O1-C2-C3-P4 117°; C2-C3-P4-O5 -48°; C3-P4-O5-C6 -166°; P4-O5-C6-C7 155° | 3.50 |
| 3 | O1-C2-C3-P4 107°; C2-C3-P4-O5 -47°; C3-P4-O5-C6 -93°; P4-O5-C6-C7 6° | 3.97 |
| 4 | O1-C2-C3-P4 -107°; C2-C3-P4-O5 78°; C3-P4-O5-C6 -115°; P4-O5-C6-C7 113° | 7.38 |
| 5 | O1-C2-C3-P4 10°; C2-C3-P4-O5 -168°; C3-P4-O5-C6 53°; P4-O5-C6-C7 24° | 8.51 |